**Conformers (computed, isolated molecules, atoms numbered as in the SMILES, hydrogens last, from a machine-learned potential, ±0.1 kcal/mol)**

CCOc1nnc[nH]1:

conformer: shape | energy above the lowest (kcal/mol)
1: C1-C2-O3-C4 180°; C2-O3-C4-N5 1° | 0.00
2: C1-C2-O3-C4 78°; C2-O3-C4-N5 2° | 0.14
3: C1-C2-O3-C4 -180°; C2-O3-C4-N5 180° | 6.29

CCOc1nncc2cccc(N)c12:

1: C1-C2-O3-C4 179°; C2-O3-C4-N5 1°; C11-C12-N13-H24 22° | 0.00
2: C1-C2-O3-C4 80°; C2-O3-C4-N5 2°; C11-C12-N13-H24 21° | 0.49